## Electron affinities of radicals, computed (isolated molecules, 298.15 K, ±0.019 eV)

radical: anion; electron affinity (eV)
[CH2]S(=O)C=CC[SiH3]: [CH2-]S(=O)C=CC[SiH3]; 1.908
[NH]CC=CC[SiH3]: [NH-]CC=CC[SiH3]; 0.934